Calculated forces (±0.009 eV/Å), one bond to hydrogen stretched or pressed. Atoms in the order of the SMILES, hydrogens last

molecule,bond,relaxed length (Å),length (Å),"force on H, away from its neighbour (eV/Å)",energy above the relaxed shape (eV)
NC(=O)[C@@H](Cl)CCC1CC1,C4–H13,1.087,0.999,3.811,0.153
C=CCOC(=O)/C=C/NC(C)=O,N9–H20,1.006,1.308,-5.663,1.165
C#CC[C@@H]1C(=O)N[C@@H]1S,C4–H13,1.089,1.307,-3.939,0.528
Nc1nccc(-c2ccc(F)cc2)n1,C12–H21,1.081,1.188,-2.820,0.168
CB(C)Cc1ccco1,C7–H19,1.075,0.946,6.863,0.389
Cc1ccc(C/C(CCO)=N/O)cc1,O10–H26,0.962,0.885,5.087,0.178